## Geometry and vibrations of CC(=O)[C@@H]1CC[C@H](B(O)O)C1, C7H13BO3, computed (isolated molecules, Å, at the energy minimum)

Vibrational wavenumbers, cm⁻¹: 22, 46, 91, 125, 140, 177, 219, 271, 316, 332, 401, 504, 536, 566, 588, 607, 687, 720, 733, 791, 799, 871, 918, 935, 942, 978, 985, 1012, 1040, 1049, 1059, 1090, 1136, 1153, 1173, 1198, 1220, 1256, 1267, 1307, 1329, 1338, 1357, 1384, 1402, 1405, 1442, 1478, 1486, 1496, 1502, 1513, 1749, 3033, 3048, 3050, 3056, 3062, 3070, 3100, 3108, 3112, 3128, 3160, 3681, 3848
Zero-point energy: 128.1 kcal/mol
Entropy at 298.15 K (vibrations below 60 cm^-1 counted as 60): 437.8 J/(mol K)
Rotational constants (GHz): 1.971, 0.773, 0.649

24
CC(=O)[C@@H]1CC[C@H](B(O)O)C1
C -1.250 -0.094 2.790
C -1.045 -0.379 1.324
O -1.939 -0.149 0.530
C 0.313 -0.887 0.897
C 1.321 0.276 0.980
C 1.029 1.059 -0.298
C 0.792 -0.030 -1.377
B -0.261 0.436 -2.459
O -1.597 0.495 -2.210
O 0.187 0.822 -3.690
C 0.366 -1.296 -0.577
H -2.277 -0.321 3.062
H -0.556 -0.645 3.420
H -1.089 0.972 2.955
H 0.588 -1.699 1.574
H 2.330 -0.138 0.949
H 1.230 0.870 1.890
H 1.835 1.738 -0.571
H 0.130 1.663 -0.153
H 1.743 -0.229 -1.872
H -1.825 0.217 -1.311
H -0.543 1.104 -4.247
H 1.108 -2.084 -0.702
H -0.592 -1.701 -0.901